Enthalpies of homolysis, calculated (gas phase, 298.15 K, from a machine-learned potential, ±2 kJ/mol)

COc1ccnc(S)n1

{"bond": "C-O", "radicals_formed": "[CH3] + [O]c1ccnc(S)n1", "enthalpy_of_homolysis_kj_per_mol": 335}
{"bond": "C-S", "radicals_formed": "COc1ccn[c]n1 + [SH]", "enthalpy_of_homolysis_kj_per_mol": 365}
{"bond": "S-H", "radicals_formed": "COc1ccnc([S])n1 + [H]", "enthalpy_of_homolysis_kj_per_mol": 375}
{"bond": "C-H", "radicals_formed": "[CH2]Oc1ccnc(S)n1 + [H]", "enthalpy_of_homolysis_kj_per_mol": 415}
{"bond": "C-O", "radicals_formed": "C[O] + Sc1n[c]ccn1", "enthalpy_of_homolysis_kj_per_mol": 446}
{"bond": "C-H", "radicals_formed": "COc1c[c]nc(S)n1 + [H]", "enthalpy_of_homolysis_kj_per_mol": 453}
{"bond": "C-H", "radicals_formed": "COc1[c]cnc(S)n1 + [H]", "enthalpy_of_homolysis_kj_per_mol": 488}

BrCSc1c[nH]nn1

{"bond": "C-Br", "radicals_formed": "[Br] + [CH2]Sc1c[nH]nn1", "enthalpy_of_homolysis_kj_per_mol": 266}
{"bond": "C-S", "radicals_formed": "[CH2]Br + [S]c1c[nH]nn1", "enthalpy_of_homolysis_kj_per_mol": 278}
{"bond": "C-S", "radicals_formed": "[S]CBr + [c]1c[nH]nn1", "enthalpy_of_homolysis_kj_per_mol": 397}
{"bond": "C-H", "radicals_formed": "Br[CH]Sc1c[nH]nn1 + [H]", "enthalpy_of_homolysis_kj_per_mol": 399}
{"bond": "N-H", "radicals_formed": "BrCSC1=C[N]N=N1 + [H]", "enthalpy_of_homolysis_kj_per_mol": 412}
{"bond": "C-H", "radicals_formed": "BrCSc1[c][nH]nn1 + [H]", "enthalpy_of_homolysis_kj_per_mol": 513}